Computed bond dissociation enthalpies (isolated molecules, 298.15 K, machine-learned potential, ±0.5 kcal/mol)

O=[N+]([O-])CC=CCCc1ccccc1

bond,radicals formed,bond dissociation enthalpy (kcal/mol)
C-C,[CH2][N+](=O)[O-] + [CH]=CCCc1ccccc1,102.7
C-C,[CH]=CC[N+](=O)[O-] + [CH2]Cc1ccccc1,104.1
C-C,[CH2]C=CC[N+](=O)[O-] + [CH2]c1ccccc1,64.6
C-C,[CH2]CC=CC[N+](=O)[O-] + [c]1ccccc1,104.4
C-H,O=[N+]([O-])[CH]C=CCCc1ccccc1 + [H],84.4
C-H,O=[N+]([O-])C[C]=CCCc1ccccc1 + [H],110.8
C-H,O=[N+]([O-])CC=[C]CCc1ccccc1 + [H],108.5
C-H,O=[N+]([O-])CC=C[CH]Cc1ccccc1 + [H],87.2
C-H,O=[N+]([O-])CC=CC[CH]c1ccccc1 + [H],90.7
C-H,O=[N+]([O-])CC=CCCc1[c]cccc1 + [H],112.3
C-H,O=[N+]([O-])CC=CCCc1c[c]ccc1 + [H],112.5
C-H,O=[N+]([O-])CC=CCCc1cc[c]cc1 + [H],113.0
C-N,O=[N+][O-] + [CH2]C=CCCc1ccccc1,47.9

O=[N+]([O-])CC=CCCl

bond,radicals formed,bond dissociation enthalpy (kcal/mol)
C-C,[CH2][N+](=O)[O-] + [CH]=CCCl,100.9
C-C,[CH]=CC[N+](=O)[O-] + [CH2]Cl,99.7
C-Cl,[CH2]C=CC[N+](=O)[O-] + [Cl],68.9
C-H,O=[N+]([O-])[CH]C=CCCl + [H],83.9
C-H,O=[N+]([O-])C[C]=CCCl + [H],111.4
C-H,O=[N+]([O-])CC=[C]CCl + [H],109.1
C-H,O=[N+]([O-])CC=C[CH]Cl + [H],84.0
C-N,O=[N+][O-] + [CH2]C=CCCl,45.1

O=[N+]([O-])CC=CCP(=O)(O)O

bond,radicals formed,bond dissociation enthalpy (kcal/mol)
C-C,[CH2][N+](=O)[O-] + [CH]=CCP(=O)(O)O,103.2
C-C,[CH]=CC[N+](=O)[O-] + [CH2]P(=O)(O)O,103.8
C-P,[CH2]C=CC[N+](=O)[O-] + O=[P](O)O,79.1
O-P,O=[N+]([O-])CC=CC[P](=O)O + [OH],121.8
C-H,O=[N+]([O-])[CH]C=CCP(=O)(O)O + [H],85.2
C-H,O=[N+]([O-])C[C]=CCP(=O)(O)O + [H],111.2
C-H,O=[N+]([O-])CC=[C]CP(=O)(O)O + [H],110.0
C-H,O=[N+]([O-])CC=C[CH]P(=O)(O)O + [H],89.3
O-H,[O]P(=O)(O)CC=CC[N+](=O)[O-] + [H],116.5
C-N,O=[N+][O-] + [CH2]C=CCP(=O)(O)O,47.2

O=[N+]([O-])CC=CCS

bond,radicals formed,bond dissociation enthalpy (kcal/mol)
C-C,[CH2][N+](=O)[O-] + [CH]=CCS,101.1
C-C,[CH]=CC[N+](=O)[O-] + [CH2]S,95.9
C-S,[CH2]C=CC[N+](=O)[O-] + [SH],60.3
C-H,O=[N+]([O-])[CH]C=CCS + [H],83.3
C-H,O=[N+]([O-])C[C]=CCS + [H],111.1
C-H,O=[N+]([O-])CC=[C]CS + [H],108.5
C-H,O=[N+]([O-])CC=C[CH]S + [H],82.2
S-H,O=[N+]([O-])CC=CC[S] + [H],87.8
C-N,O=[N+][O-] + [CH2]C=CCS,45.6

O=[N+]([O-])NCC=CCC(F)(F)F

bond,radicals formed,bond dissociation enthalpy (kcal/mol)
C-N,[NH][N+](=O)[O-] + [CH2]C=CCC(F)(F)F,75.8
C-C,[CH2]N[N+](=O)[O-] + [CH]=CCC(F)(F)F,95.3
C-C,[CH]=CCN[N+](=O)[O-] + [CH2]C(F)(F)F,103.8
C-C,[CH2]C=CCN[N+](=O)[O-] + F[C](F)F,86.1
C-F,O=[N+]([O-])NCC=CC[C](F)F + [F],127.7
N-H,O=[N+]([O-])[N]CC=CCC(F)(F)F + [H],100.7
C-H,O=[N+]([O-])N[CH]C=CCC(F)(F)F + [H],82.0
C-H,O=[N+]([O-])NC[C]=CCC(F)(F)F + [H],109.9
C-H,O=[N+]([O-])NCC=[C]CC(F)(F)F + [H],109.8
C-H,O=[N+]([O-])NCC=C[CH]C(F)(F)F + [H],90.5
N-N,O=[N+][O-] + [NH]CC=CCC(F)(F)F,50.3

O=[N+]([O-])NCC=CCF

bond,radicals formed,bond dissociation enthalpy (kcal/mol)
C-N,[NH][N+](=O)[O-] + [CH2]C=CCF,75.9
C-C,[CH2]N[N+](=O)[O-] + [CH]=CCF,95.4
C-C,[CH]=CCN[N+](=O)[O-] + [CH2]F,102.3
C-F,[CH2]C=CCN[N+](=O)[O-] + [F],97.1
N-H,O=[N+]([O-])[N]CC=CCF + [H],100.6
C-H,O=[N+]([O-])N[CH]C=CCF + [H],81.9
C-H,O=[N+]([O-])NC[C]=CCF + [H],109.7
C-H,O=[N+]([O-])NCC=[C]CF + [H],110.0
C-H,O=[N+]([O-])NCC=C[CH]F + [H],84.6
N-N,O=[N+][O-] + [NH]CC=CCF,50.1

O=[N+]([O-])NCC=CCc1ccccc1

bond,radicals formed,bond dissociation enthalpy (kcal/mol)
C-N,[NH][N+](=O)[O-] + [CH2]C=CCc1ccccc1,77.0
C-C,[CH2]N[N+](=O)[O-] + [CH]=CCc1ccccc1,96.2
C-C,[CH]=CCN[N+](=O)[O-] + [CH2]c1ccccc1,89.9
C-C,[CH2]C=CCN[N+](=O)[O-] + [c]1ccccc1,89.0
N-H,O=[N+]([O-])[N]CC=CCc1ccccc1 + [H],100.3
C-H,O=[N+]([O-])N[CH]C=CCc1ccccc1 + [H],82.4
C-H,O=[N+]([O-])NC[C]=CCc1ccccc1 + [H],109.7
C-H,O=[N+]([O-])NCC=[C]Cc1ccccc1 + [H],107.9
C-H,O=[N+]([O-])NCC=C[CH]c1ccccc1 + [H],82.2
C-H,O=[N+]([O-])NCC=CCc1[c]cccc1 + [H],112.7
C-H,O=[N+]([O-])NCC=CCc1c[c]ccc1 + [H],112.6
C-H,O=[N+]([O-])NCC=CCc1cc[c]cc1 + [H],112.9
N-N,O=[N+][O-] + [NH]CC=CCc1ccccc1,51.8

O=[N+]([O-])OCC=CCC(F)(F)F

bond,radicals formed,bond dissociation enthalpy (kcal/mol)
C-O,[O][N+](=O)[O-] + [CH2]C=CCC(F)(F)F,67.5
C-C,[CH2]O[N+](=O)[O-] + [CH]=CCC(F)(F)F,101.1
C-C,[CH]=CCO[N+](=O)[O-] + [CH2]C(F)(F)F,104.4
C-C,[CH2]C=CCO[N+](=O)[O-] + F[C](F)F,85.7
C-F,O=[N+]([O-])OCC=CC[C](F)F + [F],127.7
C-H,O=[N+]([O-])O[CH]C=CCC(F)(F)F + [H],85.3
C-H,O=[N+]([O-])OC[C]=CCC(F)(F)F + [H],111.1
C-H,O=[N+]([O-])OCC=[C]CC(F)(F)F + [H],110.2
C-H,O=[N+]([O-])OCC=C[CH]C(F)(F)F + [H],89.7
N-O,O=[N+][O-] + [O]CC=CCC(F)(F)F,41.5